# Conformers (computed, isolated molecules, atoms numbered as in the SMILES, hydrogens last, ±0.4 kJ/mol)

## CO[C@@H]1C[C@H]2CCOC[C@@H]2O1

conformer,shape,relative energy (kJ/mol)
1,C1-O2-C3-C4 180°; C4 on C5 equatorial; O11 on C10 equatorial,0.0
2,C1-O2-C3-C4 58°; C4 on C5 equatorial; O11 on C10 equatorial,10.6
3,C1-O2-C3-C4 -88°; C4 on C5 equatorial; O11 on C10 equatorial,13.0
4,C1-O2-C3-C4 179°,20.7
5,C1-O2-C3-C4 58°,30.2

## CO[C@@H]1C[C@H]2CCOC[C@H]2O1

conformer,shape,relative energy (kJ/mol)
1,C1-O2-C3-C4 -178°; C4 on C5 equatorial; O11 on C10 axial,0.0
2,C1-O2-C3-C4 180°,9.7
3,C1-O2-C3-C4 71°; C4 on C5 equatorial; O11 on C10 axial,14.0
4,C1-O2-C3-C4 178°,14.4
5,C1-O2-C3-C4 -77°; C4 on C5 equatorial; O11 on C10 axial,15.5

## CO[C@@H]1C[C@@H]2CCSC[C@H]2CC[C@@]1(Cc1ccccc1)N(C)CCl

conformer,shape,relative energy (kJ/mol)
1,C1-O2-C3-C4 -65°; C12-C13-C14-C15 65°; C13-C14-C15-C16 84°; C12-C13-N21-C22 164°; C13-N21-C23-Cl24 88°; C4 on C5 equatorial; C11 on C10 equatorial,0.0
2,C1-O2-C3-C4 -96°; C12-C13-C14-C15 59°; C13-C14-C15-C16 81°; C12-C13-N21-C22 170°; C13-N21-C23-Cl24 101°,6.7
3,C1-O2-C3-C4 -78°; C12-C13-C14-C15 -61°; C13-C14-C15-C16 88°; C12-C13-N21-C22 154°; C13-N21-C23-Cl24 104°,12.5
4,C1-O2-C3-C4 -65°; C12-C13-C14-C15 60°; C13-C14-C15-C16 108°; C12-C13-N21-C22 -165°; C13-N21-C23-Cl24 -80°; C4 on C5 equatorial; C11 on C10 equatorial,16.2
5,C1-O2-C3-C4 -81°; C12-C13-C14-C15 47°; C13-C14-C15-C16 -106°; C12-C13-N21-C22 45°; C13-N21-C23-Cl24 146°,24.4